## Calculated effects of one substituent (isolated molecules, 298.15 K, machine-learned potential, ±2 kJ/mol)

### Bond dissociation enthalpy

| substituent | molecule | product | bond dissociation enthalpy (kJ/mol) |
| --- | --- | --- | --- |
| hydroxymethyl | CN(C)c1ccc2cc(CO)oc2c1 | CN(C)c1[c]c2oc(CO)cc2cc1 + [H] | 477 |
| carboxy | CN(C)c1ccc2cc(C(=O)O)oc2c1 | CN(C)c1[c]c2oc(C(=O)O)cc2cc1 + [H] | 479 |
| cyano | CN(C)c1ccc2cc(C#N)oc2c1 | CN(C)c1[c]c2oc(C#N)cc2cc1 + [H] | 479 |
| chloro | CN(C)c1ccc2cc(Cl)oc2c1 | CN(C)c1[c]c2oc(Cl)cc2cc1 + [H] | 478 |
| fluoro | CN(C)c1ccc2cc(F)oc2c1 | CN(C)c1[c]c2oc(F)cc2cc1 + [H] | 478 |
| amino | CN(C)c1ccc2cc(N)oc2c1 | CN(C)c1[c]c2oc(N)cc2cc1 + [H] | 476 |
| formyl | CN(C)c1ccc2cc(C=O)oc2c1 | CN(C)c1[c]c2oc(C=O)cc2cc1 + [H] | 479 |
| H | CN(C)c1ccc2ccoc2c1 | CN(C)c1[c]c2occc2cc1 + [H] | 477 |
| ethynyl | C#Cc1cc2ccc(N(C)C)cc2o1 | C#Cc1cc2ccc(N(C)C)[c]c2o1 + [H] | 478 |
| acetoxy | CC(=O)Oc1cc2ccc(N(C)C)cc2o1 | CC(=O)Oc1cc2ccc(N(C)C)[c]c2o1 + [H] | 477 |
| vinyl | C=Cc1cc2ccc(N(C)C)cc2o1 | C=Cc1cc2ccc(N(C)C)[c]c2o1 + [H] | 477 |
| methoxy | COc1cc2ccc(N(C)C)cc2o1 | COc1cc2ccc(N(C)C)[c]c2o1 + [H] | 477 |
| dimethylamino | CN(C)c1ccc2cc(N(C)C)oc2c1 | CN(C)c1[c]c2oc(N(C)C)cc2cc1 + [H] | 476 |
| methylsulfonyl | CN(C)c1ccc2cc(S(C)(=O)=O)oc2c1 | CN(C)c1[c]c2oc(S(C)(=O)=O)cc2cc1 + [H] | 479 |
| isopropyl | CC(C)c1cc2ccc(N(C)C)cc2o1 | CC(C)c1cc2ccc(N(C)C)[c]c2o1 + [H] | 476 |
| methoxycarbonyl | COC(=O)c1cc2ccc(N(C)C)cc2o1 | COC(=O)c1cc2ccc(N(C)C)[c]c2o1 + [H] | 478 |
| cyclopropyl | CN(C)c1ccc2cc(C3CC3)oc2c1 | CN(C)c1[c]c2oc(C3CC3)cc2cc1 + [H] | 476 |
| carbamoyl | CN(C)c1ccc2cc(C(N)=O)oc2c1 | CN(C)c1[c]c2oc(C(N)=O)cc2cc1 + [H] | 477 |
| methylthio | CSc1cc2ccc(N(C)C)cc2o1 | CSc1cc2ccc(N(C)C)[c]c2o1 + [H] | 477 |
| phenyl | CN(C)c1ccc2cc(-c3ccccc3)oc2c1 | CN(C)c1[c]c2oc(-c3ccccc3)cc2cc1 + [H] | 477 |

| substituent | molecule | product | bond dissociation enthalpy (kJ/mol) |
| --- | --- | --- | --- |
| hydroxy | N=C(O)CS | N=C(O)[CH]S + [H] | 370 |
| difluoromethyl | N=C(CS)C(F)F | N=C([CH]S)C(F)F + [H] | 359 |
| H | N=CCS | N=C[CH]S + [H] | 354 |
| cyclopropyl | N=C(CS)C1CC1 | N=C([CH]S)C1CC1 + [H] | 360 |
| methoxy | COC(=N)CS | COC(=N)[CH]S + [H] | 372 |
| trimethylsilyl | C[Si](C)(C)C(=N)CS | C[Si](C)(C)C(=N)[CH]S + [H] | 352 |
| 2-thienyl | N=C(CS)c1cccs1 | N=C([CH]S)c1cccs1 + [H] | 357 |

### Proton affinity

| substituent | molecule | product | proton affinity (kJ/mol) |
| --- | --- | --- | --- |
| acetamido | CC(=O)Nc1ccnc(Cc2ccccc2)n1 | CC(=O)Nc1ccnc(Cc2ccccc2)[nH+]1 | 960 |
| formyl | O=Cc1ccnc(Cc2ccccc2)n1 | O=Cc1ccnc(Cc2ccccc2)[nH+]1 | 920 |
| isopropyl | CC(C)c1ccnc(Cc2ccccc2)n1 | CC(C)c1ccnc(Cc2ccccc2)[nH+]1 | 961 |
| aminomethyl | NCc1ccnc(Cc2ccccc2)n1 | NCc1ccnc(Cc2ccccc2)[nH+]1 | 977 |
| fluoro | Fc1ccnc(Cc2ccccc2)n1 | Fc1ccnc(Cc2ccccc2)[nH+]1 | 894 |
| methylsulfonyl | CS(=O)(=O)c1ccnc(Cc2ccccc2)n1 | CS(=O)(=O)c1ccnc(Cc2ccccc2)[nH+]1 | 907 |
| bromo | Brc1ccnc(Cc2ccccc2)n1 | Brc1ccnc(Cc2ccccc2)[nH+]1 | 916 |
| hydroxy | Oc1ccnc(Cc2ccccc2)n1 | Oc1ccnc(Cc2ccccc2)[nH+]1 | 919 |
| cyclopropyl | c1ccc(Cc2nccc(C3CC3)n2)cc1 | c1ccc(Cc2nccc(C3CC3)[nH+]2)cc1 | 957 |
| acetoxy | CC(=O)Oc1ccnc(Cc2ccccc2)n1 | CC(=O)Oc1ccnc(Cc2ccccc2)[nH+]1 | 946 |
| carboxy | O=C(O)c1ccnc(Cc2ccccc2)n1 | O=C(O)c1ccnc(Cc2ccccc2)[nH+]1 | 922 |
| trifluoromethoxy | FC(F)(F)Oc1ccnc(Cc2ccccc2)n1 | FC(F)(F)Oc1ccnc(Cc2ccccc2)[nH+]1 | 899 |